# Tautomeric equilibria (calculated, isolated molecules, 298.15 K, machine-learned potential, ±0.5 kcal/mol)

| tautomer A | tautomer B | ΔH (A to B) (kcal/mol) | ΔG (A to B) (kcal/mol) |
| --- | --- | --- | --- |
| CSc1cc([N+](=O)[O-])c(N)[nH]1 | CSC1=CC([N+](=O)[O-])C(N)=N1 | 12.3 | 12.1 |
| CSc1cc([N+](=O)[O-])c(N)[nH]1 | CSC1=CC([N+](=O)[O-])C(=N)N1 | 15.8 | 15.3 |
| CSc1cc([N+](=O)[O-])c(N)[nH]1 | CSC1=NC(N)=C([N+](=O)[O-])C1 | 0.6 | 0.8 |
| CSc1cc([N+](=O)[O-])c(N)[nH]1 | CSC1=CC(=[N+]([O-])O)C(=N)N1 | 15.8 | 15.7 |